# Computed reaction energies (gas phase, 298.15 K, ±2 to 5 kJ/mol)

reaction	type	heat of reaction (kJ/mol)	ΔG (kJ/mol)
CC(C)C(Cl)C(O)=C=O + Cl = CC(C)CC(O)=C=O + ClCl	reverse of the chlorination of a saturated carbon	131.6	127.9
CCC + CCC(O)=C=O = CC(C)CC(O)=C=O + C	reverse of the exchange of groups with methane	-20.7	-13.2
CP(C)n1cc([N+](=O)[O-])nn1 + O = CP(C)n1ccnn1 + O[N+](=O)[O-]	reverse of the nitration of the aromatic ring with nitric acid	102.8	96.9
CP(C)n1nncc1[N+](=O)[O-] + O = CP(C)n1ccnn1 + O[N+](=O)[O-]	reverse of the nitration of the aromatic ring with nitric acid	88.0	79.7
ClC1CNc2[nH]nnc2C1 + Cl = C1CNc2[nH]nnc2C1 + ClCl	reverse of the chlorination of a saturated carbon	125.0	122.9
ClC1CCNc2[nH]nnc21 + Cl = C1CNc2[nH]nnc2C1 + ClCl	reverse of the chlorination of a saturated carbon	128.4	126.0
NCc1cc([N+](=O)[O-])c2cc(CN)oc2c1 + O = NCc1ccc2cc(CN)oc2c1 + O[N+](=O)[O-]	reverse of the nitration of the aromatic ring with nitric acid	131.1	124.7
CN + Cc1cc2ccc(CN)cc2o1 = NCc1ccc2cc(CN)oc2c1 + C	reverse of the exchange of groups with methane	-15.6	-7.2
COC(=O)CC(=NO)c1cccc([N+](=O)[O-])c1 + O = COC(=O)CC(=O)c1cccc([N+](=O)[O-])c1 + NO	reverse of the oxime formation	47.7	40.5
COC(=O)CC(=O)c1cccc(N)c1 + 2 O = COC(=O)CC(=O)c1cccc([N+](=O)[O-])c1 + 3 [H][H]	reverse of the reduction of the nitro group with hydrogen	464.7	452.0
O=CCOC(Cl)CCF = O=CCOC=CCF + Cl	reverse of the addition of hydrogen chloride to the C=C bond	67.8	20.5
O=C(O)COC=CCF + O = O=CCOC=CCF + OO	reverse of the oxidation of the C(=O)-H group with hydrogen peroxide	365.4	357.2
CSCO + CS(C)=O = CSCOO + CSC	reverse of the oxidation of dimethyl sulfide by the hydroperoxide	187.6	186.9
CSC(Cl)OO + Cl = CSCOO + ClCl	reverse of the chlorination of a saturated carbon	119.7	118.4
O=[N+]([O-])c1ncc(B(O)O)cc1Oc1ccccc1B(O)O + O = OB(O)c1cncc(Oc2ccccc2B(O)O)c1 + O[N+](=O)[O-]	reverse of the nitration of the aromatic ring with nitric acid	106.1	99.8
O=[N+]([O-])c1ccc(B(O)O)c(Oc2cncc(B(O)O)c2)c1 + O = OB(O)c1cncc(Oc2ccccc2B(O)O)c1 + O[N+](=O)[O-]	reverse of the nitration of the aromatic ring with nitric acid	115.5	109.2